Tautomeric equilibria, calculated (isolated molecules, 298.15 K, machine-learned potential, ±1.9 kJ/mol):

tautomer A	tautomer B	ΔH (A to B) (kJ/mol)	ΔG (A to B) (kJ/mol)	B at equilibrium (%)
NCOC(O)=NCC(F)(F)F	NCOC(=O)NCC(F)(F)F	-67.4	-70.5	>99
N=C(O)CN=C(O)OCN	NCOC(=O)NCC(N)=O	-123.9	-124.2	>99
N=C(O)CNC(=O)OCN	NCOC(=O)NCC(N)=O	-53.3	-52.3	>99
NCOC(O)=NCC(N)=O	NCOC(=O)NCC(N)=O	-71.4	-74.5	>99
NCOC(=O)NC=C(N)O	NCOC(=O)NCC(N)=O	-98.6	-96.4	>99